## Computed electron affinities of radicals (isolated molecules, 298.15 K, from a machine-learned potential, ±0.5 kcal/mol)

{"radical": "CC(CN)O[O]", "anion": "CC(CN)O[O-]", "electron_affinity_kcal_per_mol": 34.7}
{"radical": "CSC1C[CH]C(=O)O1", "anion": "CSC1C[CH-]C(=O)O1", "electron_affinity_kcal_per_mol": 45.2}
{"radical": "CO[CH]C(=O)Br", "anion": "CO[CH-]C(=O)Br", "electron_affinity_kcal_per_mol": 53.3}
{"radical": "C=COC(=O)[CH]B(O)O", "anion": "C=COC(=O)[CH-]B(O)O", "electron_affinity_kcal_per_mol": 67.3}
{"radical": "C=COC(=O)CB([O])O", "anion": "C=COC(=O)CB([O-])O", "electron_affinity_kcal_per_mol": 79.4}
{"radical": "[NH]C(=O)c1cc(S)no1", "anion": "[NH-]C(=O)c1cc(S)no1", "electron_affinity_kcal_per_mol": 81.6}
{"radical": "[O]B(O)CPCO", "anion": "[O-]B(O)CPCO", "electron_affinity_kcal_per_mol": 90.2}